Enthalpies of homolysis (computed, isolated molecules, 298.15 K, from a machine-learned potential, ±0.02 eV)

CC(=O)CC(=O)c1cccc(O)c1

{"bond": "C-H", "radicals_formed": "CC(=O)CC(=O)c1cc[c]c(O)c1 + [H]", "enthalpy_of_homolysis_ev": 4.941}
{"bond": "C-H", "radicals_formed": "CC(=O)CC(=O)c1[c]ccc(O)c1 + [H]", "enthalpy_of_homolysis_ev": 4.934}
{"bond": "C-H", "radicals_formed": "CC(=O)CC(=O)c1[c]c(O)ccc1 + [H]", "enthalpy_of_homolysis_ev": 4.921}
{"bond": "C-H", "radicals_formed": "CC(=O)CC(=O)c1c[c]cc(O)c1 + [H]", "enthalpy_of_homolysis_ev": 4.895}
{"bond": "C-O", "radicals_formed": "CC(=O)CC(=O)c1c[c]ccc1 + [OH]", "enthalpy_of_homolysis_ev": 4.851}
{"bond": "C-C", "radicals_formed": "CC(=O)C[C]=O + Oc1c[c]ccc1", "enthalpy_of_homolysis_ev": 4.309}
{"bond": "C-H", "radicals_formed": "[CH2]C(=O)CC(=O)c1cccc(O)c1 + [H]", "enthalpy_of_homolysis_ev": 4.161}
{"bond": "C-H", "radicals_formed": "CC(=O)[CH]C(=O)c1cccc(O)c1 + [H]", "enthalpy_of_homolysis_ev": 4.027}
{"bond": "O-H", "radicals_formed": "CC(=O)CC(=O)c1cccc([O])c1 + [H]", "enthalpy_of_homolysis_ev": 3.882}
{"bond": "C-C", "radicals_formed": "[CH3] + O=[C]CC(=O)c1cccc(O)c1", "enthalpy_of_homolysis_ev": 3.726}
{"bond": "C-C", "radicals_formed": "[CH2]C(C)=O + O=[C]c1cccc(O)c1", "enthalpy_of_homolysis_ev": 3.391}
{"bond": "C-C", "radicals_formed": "C[C]=O + [CH2]C(=O)c1cccc(O)c1", "enthalpy_of_homolysis_ev": 3.353}

CN(C)[N+](=O)[O-]

{"bond": "C-H", "radicals_formed": "[CH2]N(C)[N+](=O)[O-] + [H]", "enthalpy_of_homolysis_ev": 4.037}
{"bond": "C-N", "radicals_formed": "[CH3] + C[N][N+](=O)[O-]", "enthalpy_of_homolysis_ev": 3.651}
{"bond": "N-N", "radicals_formed": "C[N]C + O=[N+][O-]", "enthalpy_of_homolysis_ev": 2.054}

C#Cn1nnnc1Cl

{"bond": "C-H", "radicals_formed": "[C]#Cn1nnnc1Cl + [H]", "enthalpy_of_homolysis_ev": 5.724}
{"bond": "C-N", "radicals_formed": "[C]#C + ClC1=NN=N[N]1", "enthalpy_of_homolysis_ev": 5.024}
{"bond": "C-Cl", "radicals_formed": "C#Cn1[c]nnn1 + [Cl]", "enthalpy_of_homolysis_ev": 4.369}

C=CC1CCCC(C(N)=O)O1

{"bond": "N-H", "radicals_formed": "C=CC1CCCC(C([NH])=O)O1 + [H]", "enthalpy_of_homolysis_ev": 5.030}
{"bond": "C-H", "radicals_formed": "[CH]=CC1CCCC(C(N)=O)O1 + [H]", "enthalpy_of_homolysis_ev": 4.827}
{"bond": "C-H", "radicals_formed": "C=[C]C1CCCC(C(N)=O)O1 + [H]", "enthalpy_of_homolysis_ev": 4.758}
{"bond": "C-N", "radicals_formed": "C=CC1CCCC([C]=O)O1 + [NH2]", "enthalpy_of_homolysis_ev": 4.442}
{"bond": "C-H", "radicals_formed": "C=CC1[CH]CCC(C(N)=O)O1 + [H]", "enthalpy_of_homolysis_ev": 4.371}
{"bond": "C-H", "radicals_formed": "C=CC1CC[CH]C(C(N)=O)O1 + [H]", "enthalpy_of_homolysis_ev": 4.363}
{"bond": "C-H", "radicals_formed": "C=CC1C[CH]CC(C(N)=O)O1 + [H]", "enthalpy_of_homolysis_ev": 4.301}
{"bond": "C-C", "radicals_formed": "[CH]=C + NC(=O)C1CCC[CH]O1", "enthalpy_of_homolysis_ev": 4.274}
{"bond": "C-H", "radicals_formed": "C=CC1CCC[C](C(N)=O)O1 + [H]", "enthalpy_of_homolysis_ev": 3.854}
{"bond": "C-C", "radicals_formed": "C=CC1CCC[CH]O1 + N[C]=O", "enthalpy_of_homolysis_ev": 3.753}
{"bond": "C-H", "radicals_formed": "C=C[C]1CCCC(C(N)=O)O1 + [H]", "enthalpy_of_homolysis_ev": 3.557}

COC(C)(O)F

{"bond": "C-F", "radicals_formed": "CO[C](C)O + [F]", "enthalpy_of_homolysis_ev": 5.339}
{"bond": "O-H", "radicals_formed": "COC(C)([O])F + [H]", "enthalpy_of_homolysis_ev": 4.860}
{"bond": "C-O", "radicals_formed": "CO[C](C)F + [OH]", "enthalpy_of_homolysis_ev": 4.594}
{"bond": "C-H", "radicals_formed": "[CH2]C(O)(F)OC + [H]", "enthalpy_of_homolysis_ev": 4.550}
{"bond": "C-H", "radicals_formed": "[CH2]OC(C)(O)F + [H]", "enthalpy_of_homolysis_ev": 4.274}
{"bond": "C-O", "radicals_formed": "C[O] + C[C](O)F", "enthalpy_of_homolysis_ev": 4.180}
{"bond": "C-C", "radicals_formed": "CO[C](O)F + [CH3]", "enthalpy_of_homolysis_ev": 4.119}
{"bond": "C-O", "radicals_formed": "[CH3] + CC([O])(O)F", "enthalpy_of_homolysis_ev": 3.874}

CC(=O)Oc1cscc1N

{"bond": "C-H", "radicals_formed": "CC(=O)Oc1[c]scc1N + [H]", "enthalpy_of_homolysis_ev": 5.144}
{"bond": "C-H", "radicals_formed": "CC(=O)Oc1cs[c]c1N + [H]", "enthalpy_of_homolysis_ev": 5.131}
{"bond": "C-N", "radicals_formed": "CC(=O)Oc1[c]csc1 + [NH2]", "enthalpy_of_homolysis_ev": 4.621}
{"bond": "C-O", "radicals_formed": "CC([O])=O + Nc1[c]csc1", "enthalpy_of_homolysis_ev": 4.434}
{"bond": "C-H", "radicals_formed": "[CH2]C(=O)Oc1cscc1N + [H]", "enthalpy_of_homolysis_ev": 4.272}
{"bond": "C-C", "radicals_formed": "[CH3] + Nc1cscc1O[C]=O", "enthalpy_of_homolysis_ev": 4.142}
{"bond": "N-H", "radicals_formed": "CC(=O)Oc1cscc1[NH] + [H]", "enthalpy_of_homolysis_ev": 3.833}
{"bond": "C-O", "radicals_formed": "C[C]=O + Nc1cscc1[O]", "enthalpy_of_homolysis_ev": 2.954}

BrCOc1cccc(Cc2ccccc2)c1

{"bond": "C-H", "radicals_formed": "BrCOc1[c]ccc(Cc2ccccc2)c1 + [H]", "enthalpy_of_homolysis_ev": 4.921}
{"bond": "C-H", "radicals_formed": "BrCOc1cc[c]c(Cc2ccccc2)c1 + [H]", "enthalpy_of_homolysis_ev": 4.919}
{"bond": "C-H", "radicals_formed": "BrCOc1cccc(Cc2cc[c]cc2)c1 + [H]", "enthalpy_of_homolysis_ev": 4.897}
{"bond": "C-H", "radicals_formed": "BrCOc1[c]c(Cc2ccccc2)ccc1 + [H]", "enthalpy_of_homolysis_ev": 4.884}
{"bond": "C-H", "radicals_formed": "BrCOc1cccc(Cc2[c]cccc2)c1 + [H]", "enthalpy_of_homolysis_ev": 4.884}
{"bond": "C-H", "radicals_formed": "BrCOc1c[c]cc(Cc2ccccc2)c1 + [H]", "enthalpy_of_homolysis_ev": 4.883}
{"bond": "C-H", "radicals_formed": "BrCOc1cccc(Cc2c[c]ccc2)c1 + [H]", "enthalpy_of_homolysis_ev": 4.881}
{"bond": "C-O", "radicals_formed": "[O]CBr + [c]1cccc(Cc2ccccc2)c1", "enthalpy_of_homolysis_ev": 4.361}
{"bond": "C-H", "radicals_formed": "Br[CH]Oc1cccc(Cc2ccccc2)c1 + [H]", "enthalpy_of_homolysis_ev": 4.209}
{"bond": "C-C", "radicals_formed": "BrCOc1c[c]ccc1 + [CH2]c1ccccc1", "enthalpy_of_homolysis_ev": 3.958}
{"bond": "C-C", "radicals_formed": "[CH2]c1cccc(OCBr)c1 + [c]1ccccc1", "enthalpy_of_homolysis_ev": 3.943}
{"bond": "C-H", "radicals_formed": "BrCOc1cccc([CH]c2ccccc2)c1 + [H]", "enthalpy_of_homolysis_ev": 3.576}
{"bond": "C-Br", "radicals_formed": "[Br] + [CH2]Oc1cccc(Cc2ccccc2)c1", "enthalpy_of_homolysis_ev": 2.975}
{"bond": "C-O", "radicals_formed": "[CH2]Br + [O]c1cccc(Cc2ccccc2)c1", "enthalpy_of_homolysis_ev": 2.871}